Geometry, computed (gas phase, Å, at the energy minimum)

31
C13H13NO3Si
H -1.3287 -2.6364 2.4257
H 1.3761 0.6093 1.6901
H 1.7263 -2.9954 -0.5761
Si 2.8605 0.8895 -0.8645
O -4.0199 -0.4228 0.6302
C 0.1533 -2.9692 0.9044
C 1.4934 1.3249 -2.0736
C -2.2199 0.8536 -0.0294
H -1.9200 2.8212 0.7486
C -0.3475 2.2133 -0.6012
O 2.6810 -0.6357 -0.2761
H -2.3389 -1.0815 -0.9285
H 1.5657 0.6745 -2.9463
C 1.6433 -1.1362 0.4679
O -3.8141 1.5600 1.4765
H 2.8418 1.8907 0.2218
C 1.2201 -2.4318 0.1946
C -1.5322 2.0501 0.1017
H -0.2195 -0.7757 -2.1866
H 0.2092 3.1356 -0.4971
C -0.0418 -0.9362 2.1686
C 0.1474 1.1977 -1.4238
C 1.0300 -0.3909 1.4697
H -0.5279 -0.3492 2.9356
H -0.1783 -3.9745 0.6858
N -3.4442 0.6496 0.7479
C -0.5915 0.0191 -1.5540
C -1.7745 -0.1655 -0.8561
H 1.6705 2.3498 -2.4103
H 4.1704 0.8835 -1.5312
C -0.4902 -2.2215 1.8858

Structure: O=[N+]([O-])c1ccc(C[SiH2]Oc2ccccc2)cc1

31
C11H13NO6
H 1.1214 0.2033 -1.9998
H 0.1615 0.1398 2.6412
C 1.0994 -2.2032 -0.4618
C 0.7183 1.1815 -2.2474
H -1.0417 2.3620 3.3354
H -1.8683 1.4914 0.8114
C 0.0385 2.4113 1.1583
H -0.3925 3.3722 0.8653
C -1.4514 -1.1560 -0.0729
C 0.0588 -2.5113 -1.3214
O 1.4627 -3.7962 -2.6210
C 0.8106 1.8704 -0.0231
H -2.0030 -2.2746 -1.8360
H -2.4460 -0.7588 0.0816
O 1.9888 1.6106 0.0344
O -0.6285 -3.6920 -3.1772
H 1.5227 1.8396 -2.5631
H 1.6495 -1.0926 1.2809
N 0.3171 -3.4021 -2.4586
C -1.1238 1.5176 1.6070
O -1.7422 2.1474 2.7105
H 1.7875 2.3176 1.9404
O 0.9147 2.6000 2.2433
C -1.2201 -2.0019 -1.1461
H -0.0427 1.1037 -3.0141
C -0.4258 -0.8168 0.8156
H -1.5330 -0.3183 2.5639
C -0.7066 0.0916 1.9823
C 0.8452 -1.3510 0.6062
H 2.0787 -2.6212 -0.6340
O 0.0503 1.7361 -1.1014

Structure: COC(=O)[C@H](O)[C@H](O)Cc1ccc([N+](=O)[O-])cc1

24
C8H13N3
N -1.9366 0.1194 0.2839
N 2.6449 1.5021 -1.3338
C 0.2256 1.0802 -1.2073
H -2.5148 -1.1497 2.2342
C -1.7249 -1.8727 2.0685
C 0.4196 0.1451 -0.2083
C -1.0703 1.5406 -1.4512
C -0.6919 -0.3059 0.5340
H 1.4174 -0.2145 -0.0181
C -2.0988 1.0235 -0.6852
H 1.1269 2.5735 -2.4155
H 0.9074 -2.5492 0.7975
H -1.2707 2.2747 -2.2192
H 2.6571 2.1817 -0.5844
H 3.4077 1.7330 -1.9545
H -3.1189 1.3477 -0.8514
H -1.4731 -2.3578 3.0088
C 0.7047 -1.9273 1.6772
H -2.0981 -2.6273 1.3678
H 1.4569 0.9280 -2.9285
H 1.5417 -1.2453 1.8150
N -0.5405 -1.1998 1.5699
H 0.6535 -2.5715 2.5506
C 1.3752 1.5713 -2.0500

Structure: CN(C)c1cc(CN)ccn1

46
C14H24N4O2S2
C -3.4406 -2.0477 3.7780
H 5.5737 3.3312 -1.4752
H -1.3209 -2.5724 2.1989
N -1.9999 -3.4742 5.4527
H -1.7821 -1.5791 -0.1519
C -2.6292 -2.8446 4.7147
H -2.7689 -0.3309 4.6427
N -2.8515 -0.7194 3.7152
C 0.8602 0.2856 -2.0932
N 2.7887 1.2576 -5.1418
S 0.5618 -0.5199 -0.4966
H 3.2419 0.7833 -0.9007
C -1.5358 -0.1580 1.2479
S 1.9480 -0.8101 -3.0700
H -3.6283 -3.8000 2.5812
H 4.2657 -0.3383 -2.6962
N -2.2311 -1.3341 0.7202
H 5.1889 1.8963 -0.4991
C -3.5142 0.2087 2.7983
H -0.3716 1.4822 0.4822
C 5.1464 2.3337 -1.5007
O 3.7980 2.4806 -1.9187
C 3.4085 0.2680 -2.9790
C -2.4999 0.8563 1.8681
H -4.4657 -2.0524 4.1746
H -4.3232 -2.3786 1.8332
C 3.0690 1.2909 -1.8575
H -4.2369 -0.3362 2.1949
H 3.0579 1.6373 -6.0320
H 1.4480 2.1942 -2.9078
C -3.4670 -2.7360 2.4035
H -3.0366 1.3824 1.0732
O 4.9542 1.2789 -4.4754
H -1.9124 1.5985 2.4149
C -0.7759 0.5365 0.1227
H -0.8215 -0.4632 2.0207
H -1.4634 0.7446 -0.7021
H -0.0943 0.3770 -2.6092
C 1.5937 1.6132 -1.9954
H 5.7104 1.7199 -2.2025
H 1.9381 0.7260 -5.0816
H -2.1433 -3.3908 0.8786
H 1.2456 2.2031 -1.1490
C -2.2099 -2.5412 1.5577
C 3.7962 0.9653 -4.2800
H -4.0708 0.9759 3.3415

Structure: CO[C@H]1C[C@H](SC[C@H]2CCN[C@H](C#N)CCN2)S[C@H]1C(N)=O

46
C14H24N4O2S2
H -2.2638 -0.7420 1.3815
H -2.1194 -2.4174 -1.1479
H 3.1861 1.8791 0.4896
O 5.2113 1.3517 2.5045
H -3.2354 1.3571 -1.8516
H -4.6348 -2.0210 -1.2145
S 2.8657 -1.6451 1.3468
C -1.7510 -1.0136 0.4573
H 5.3837 -1.6384 1.5552
C -4.7309 0.9834 -0.3271
C -2.6716 -1.9599 -0.3214
N 5.6754 -0.8230 2.0645
N -1.4154 0.2378 -0.2016
H 2.7999 0.5307 2.3864
H -2.9648 -2.7707 0.3508
H 3.6892 1.5838 -2.1815
H 1.0784 0.5720 0.2889
H -1.1982 0.1073 -1.1796
C 4.5535 1.4799 -1.5198
H -0.7214 -2.6666 1.3968
C -0.4735 -1.7492 0.8626
C 3.2279 0.8024 0.3017
H -2.4905 1.4324 1.0976
H -5.1035 1.5427 0.5327
H 1.7922 0.5986 -1.3212
H -3.6434 -0.7014 -1.7640
H 0.1318 -1.1325 1.5251
H -3.6579 2.7364 -0.8757
H 4.7739 2.4496 -1.0665
H 2.7448 -1.5965 -1.0527
C -3.4514 1.6657 -0.8275
C -5.7697 1.0761 -1.3844
C -3.9121 -1.2756 -0.8783
C 1.9433 0.2567 -0.2965
S 0.5750 -2.2176 -0.5455
C 4.8657 0.2563 2.1022
H -1.5548 2.2906 -0.1071
C 3.4297 0.0660 1.6295
N -6.5717 1.0981 -2.2186
C -2.2105 1.4295 0.0429
H 6.6514 -0.6696 2.2418
H -5.3533 -0.7620 0.4992
N -4.5027 -0.3769 0.1168
O 4.3375 0.5017 -0.5248
H 5.4076 1.1535 -2.1053
C 2.0773 -1.2603 -0.2610

Structure: CO[C@H]1C[C@H](SC[C@@H]2CCN[C@H](C#N)CCN2)S[C@H]1C(N)=O

25
C8H14N2O
C -1.3079 -0.0978 3.4879
H 2.8462 0.4622 -2.3885
H -2.2859 -0.2141 3.9439
H 1.5512 -0.9188 -0.4561
C -0.2529 -0.1600 1.4092
H -0.1591 0.0672 -2.7892
C 0.7884 -0.2845 -2.3824
C 0.7987 -0.2270 -0.8398
H 1.7371 1.6304 -3.1294
H 1.0512 -1.2290 -2.8512
O -1.4635 -0.3202 2.1037
H -2.3356 0.3836 0.1090
H 0.1101 0.8700 1.4985
H 0.5112 -0.8438 1.7954
H -0.6170 -0.8237 3.9244
C 1.8316 0.8559 -2.3730
C -0.5009 -0.4476 -0.0651
H -1.8754 0.1745 -1.4428
H 2.1395 1.4892 -0.2139
H -0.9340 0.9110 3.6839
C -0.8785 -1.8755 -0.2217
C 1.3795 1.2002 -0.9365
H 0.5745 1.9325 -0.9405
N -1.1586 -2.9841 -0.3996
N -1.5497 0.4493 -0.5261

Structure: COC[C@](N)(C#N)C1CCC1